Weakest bonds of unstable molecules (calculated, isolated molecules, 298.15 K, machine-learned potential, ±2 kJ/mol):

molecule	weakest bond	bond dissociation enthalpy (kJ/mol)
C#CCC=CCOO	O-O	185.4
O=[N+]([O-])N1CCN(F)CC1	N-N	195.7